Reaction enthalpies from bond strengths, calculated (gas phase, 298.15 K, bond dissociation enthalpies in kJ/mol, from a machine-learned potential, ±2 kJ/mol)

CC(C)(C)C(CO)CCC#N + hydrogen ([H][H]) -> methane (C) + CC(C)C(CO)CCC#N: ΔH -50 kJ/mol
  broken: C-C in CC(C)(C)C(CO)CCC#N 352, H-H in hydrogen ([H][H]) 435
  formed: C-H in methane (C) 438, C-H in CC(C)C(CO)CCC#N 399

N#CCC(C=O)CCC1CC1 + hydrogen chloride (Cl) -> O=CCl + N#CCCCCC1CC1: ΔH 12 kJ/mol
  broken: C-C in N#CCC(C=O)CCC1CC1 346, Cl-H in hydrogen chloride (Cl) 431
  formed: C-Cl in O=CCl 347, C-H in N#CCCCCC1CC1 418